# Bond dissociation enthalpies, calculated (isolated molecules, 298.15 K, machine-learned potential, ±1.9 kJ/mol)

## NC1CC1C(=O)O

bond: radicals formed, bond dissociation enthalpy (kJ/mol)
- C-H: NC1[CH]C1C(=O)O + [H], 463
- O-H: NC1CC1C([O])=O + [H], 458
- C-O: NC1CC1[C]=O + [OH], 458
- C-H: NC1C[C]1C(=O)O + [H], 456
- C-C: NC1[CH]C1 + O=[C]O, 439
- C-H: N[C]1CC1C(=O)O + [H], 423
- N-H: [NH]C1CC1C(=O)O + [H], 405
- C-N: [NH2] + O=C(O)C1[CH]C1, 405

## NC1CC1Cl

- C-H: NC1[CH]C1Cl + [H], 453
- C-H: NC1C[C]1Cl + [H], 443
- C-H: N[C]1CC1Cl + [H], 416
- N-H: [NH]C1CC1Cl + [H], 409
- C-N: [NH2] + ClC1[CH]C1, 399
- C-Cl: NC1[CH]C1 + [Cl], 387

## NCC1CC1C(N)=O

- N-H: [NH]C(=O)C1CC1CN + [H], 468
- C-H: NCC1[CH]C1C(N)=O + [H], 461
- C-H: NC[C]1CC1C(N)=O + [H], 445
- C-H: NCC1C[C]1C(N)=O + [H], 439
- N-H: [NH]CC1CC1C(N)=O + [H], 421
- C-C: NCC1[CH]C1 + N[C]=O, 414
- C-N: NCC1CC1[C]=O + [NH2], 413
- C-H: N[CH]C1CC1C(N)=O + [H], 388
- C-C: [CH2]N + NC(=O)C1[CH]C1, 386
- C-N: [NH2] + [CH2]C1CC1C(N)=O, 346

## NCC1CC1c1ccc(N)cc1

- C-C: NCC1[CH]C1 + Nc1cc[c]cc1, 474
- C-H: NCC1CC1c1c[c]c(N)cc1 + [H], 473
- C-H: NCC1CC1c1[c]cc(N)cc1 + [H], 468
- C-H: NCC1[CH]C1c1ccc(N)cc1 + [H], 452
- C-H: NC[C]1CC1c1ccc(N)cc1 + [H], 444
- C-N: NCC1CC1c1cc[c]cc1 + [NH2], 434
- N-H: [NH]CC1CC1c1ccc(N)cc1 + [H], 420
- C-H: NCC1C[C]1c1ccc(N)cc1 + [H], 404
- C-H: N[CH]C1CC1c1ccc(N)cc1 + [H], 384
- C-C: [CH2]N + Nc1ccc(C2[CH]C2)cc1, 381
- N-H: [NH]c1ccc(C2CC2CN)cc1 + [H], 373
- C-N: [NH2] + [CH2]C1CC1c1ccc(N)cc1, 346